## Calculated proton affinities of CC(C)C=CC=CC=O (isolated molecules, 298.15 K, ±2 kJ/mol)

ion formed: atom; proton affinity (kJ/mol)
CC(C)C=CC=CC=[OH+]: O; 875